Tautomers, calculated (gas phase, 298.15 K, ±0.5 kcal/mol)

| tautomer A | tautomer B | ΔH (A to B) (kcal/mol) | ΔG (A to B) (kcal/mol) |
| --- | --- | --- | --- |
| N#CC(COC(F)(F)F)C(=O)O | N#CC(COC(F)(F)F)=C(O)O | 13.1 | 13.2 |
| N#CC(COC(F)(F)F)[N+](=O)[O-] | N#CC(COC(F)(F)F)=[N+]([O-])O | 7.0 | 7.3 |
| N#CC(C[N+](=O)[O-])C(=O)O | N#CC(C=[N+]([O-])O)=C(O)O | 14.1 | 14.6 |
| N#CC(C[N+](=O)[O-])C(=O)O | N#CC(C[N+](=O)[O-])=C(O)O | 11.2 | 11.6 |
| N#CC(C[N+](=O)[O-])C(=O)O | N#CC(C=[N+]([O-])O)C(=O)O | 12.1 | 11.5 |
| N#CC(Cc1ccc(F)cc1)C(=O)O | N#CC(Cc1ccc(F)cc1)=C(O)O | 15.0 | 14.7 |
| N#CC(F)CC(=O)O | N#CC(F)C=C(O)O | 22.3 | 22.7 |
| N#CC(N)CC(=O)O | N#CC(N)C=C(O)O | 20.8 | 21.0 |
| N#CC(O)C[N+](=O)[O-] | N#CC(O)C=[N+]([O-])O | 11.8 | 11.7 |
| C#CC(CBr)C(=O)NCC(N)=O | C#CC(CBr)=C(O)NCC(N)=O | 14.8 | 14.6 |
| C#CC(CBr)C(=O)NCC(N)=O | C#CC(CBr)C(O)=NCC(=N)O | 27.4 | 27.1 |
| C#CC(CBr)C(=O)NCC(N)=O | C#CC(CBr)C(O)=NC=C(N)O | 32.3 | 32.2 |
| C#CC(CBr)C(=O)NCC(N)=O | C#CC(CBr)C(=O)NCC(=N)O | 11.8 | 12.6 |